# Geometry, computed (isolated molecules, Å, at the energy minimum)

32
C13H10F3N5O
H 3.31 -1.96 -1.26
H -3.12 -1.24 2.40
H -0.85 -0.93 1.53
C -3.80 0.04 -0.69
C 3.30 -1.05 -0.70
N -5.02 0.29 -1.24
C 4.52 0.80 2.19
N -0.12 -0.02 -0.75
C -5.47 -0.50 0.69
H 2.64 2.05 0.24
H 0.55 -0.33 -0.06
C 2.64 0.14 -0.93
F 3.88 0.34 3.28
F 4.56 2.12 2.29
N -6.04 -0.04 -0.41
C -1.46 -0.14 -0.38
H -5.22 0.66 -2.14
H -6.09 -0.82 1.51
N 4.04 -0.89 0.44
C 2.99 1.04 0.11
C -4.06 -0.48 0.59
N 1.77 0.38 -2.01
C -2.51 0.22 -1.21
C -2.97 -0.84 1.41
H 2.13 0.83 -2.84
F 5.77 0.32 2.26
O -0.27 0.84 -2.87
H 4.67 -1.57 0.83
C 0.39 0.43 -1.94
C -1.70 -0.66 0.92
H -2.33 0.62 -2.19
C 3.86 0.37 0.93
SMILES: O=C(Nc1c[nH]c(C(F)(F)F)c1)Nc1ccc2cn[nH]c2c1

36
C16H15N3O2
H 1.70 -2.43 -5.56
N 0.76 0.23 2.93
O -2.61 0.79 0.56
C 0.92 -1.80 -5.15
C 0.81 -1.63 -3.80
C -2.25 0.84 -2.24
C -1.53 0.44 0.10
H 2.68 -0.40 3.20
H 1.43 -0.63 5.77
C -1.11 -0.14 -4.14
C -0.96 -0.34 -5.54
H 0.46 0.07 0.47
H -2.82 1.16 -4.27
H 0.34 -1.13 -1.21
C -0.42 0.42 2.27
H 1.49 -2.13 -3.12
C -0.20 -0.80 -3.26
C 2.91 0.59 4.82
C -1.33 0.21 -1.36
C 0.03 -1.14 -6.03
C -0.34 -0.60 -1.87
H 3.59 0.57 5.66
H -3.03 1.44 -1.81
N -0.81 0.78 4.37
H -2.46 1.00 2.97
H -1.25 1.01 5.24
H 2.97 1.58 4.35
C -2.13 0.67 -3.59
N -0.44 0.25 0.89
O 3.32 -0.42 3.93
H 1.24 1.10 6.09
C -1.43 0.77 3.13
C 1.48 0.36 5.32
H -1.65 0.16 -6.20
C 0.50 0.46 4.20
H 0.13 -1.28 -7.10
SMILES: O=C(Nc1c[nH]c(CCO)n1)c1ccc2ccccc2c1

34
C13H14FN5O
C 1.74 -0.09 1.51
H -3.32 -1.19 -2.49
C 1.81 2.08 5.14
H -0.95 1.59 0.18
H -0.11 -2.24 -5.23
N -0.17 2.00 2.06
C -0.00 1.50 0.71
H 0.57 -1.53 -2.78
H 1.96 -1.13 1.71
N -0.36 -1.23 -2.56
C -1.07 -2.07 -4.78
H 3.37 -0.34 3.67
F -2.59 -2.72 -6.57
H 1.38 -0.36 -1.05
C 1.73 0.71 2.79
O -1.72 -0.63 -0.83
C 0.41 0.04 0.77
H -4.26 -2.00 -4.72
H 2.54 0.28 0.85
C 2.64 0.45 3.81
C -2.72 -1.50 -3.32
C -1.36 -1.58 -3.47
C -0.60 -0.79 -1.28
H -0.36 -0.51 1.31
C 0.85 2.43 4.21
H -0.67 2.86 2.17
C 0.79 1.73 3.00
N -3.28 -1.94 -4.51
N 2.71 1.11 4.97
H 0.14 3.22 4.42
H 0.77 2.06 0.15
C -2.28 -2.27 -5.36
H 1.86 2.61 6.08
N 0.54 -0.56 -0.54
SMILES: O=C(Nc1c[nH]c(F)c1)N[C@@H]1CNc2ccncc2C1

36
C13H16F3N3O
N -0.57 4.24 1.20
N -0.19 2.19 0.08
C -0.19 -1.36 -0.51
C -2.13 3.71 -0.35
H 0.57 2.08 0.72
C -0.74 -1.12 1.93
C -0.17 -2.02 0.86
F -0.92 -1.77 3.09
H -1.22 -1.30 -0.87
C 1.21 -2.55 1.27
C 2.02 -2.54 -1.09
H -0.85 -2.88 0.83
H 0.07 -0.29 -2.90
H 1.34 0.20 -0.16
C 0.70 -1.97 -1.62
H 1.12 -3.12 2.19
F 0.07 -0.08 2.20
C -0.97 3.33 0.27
H 2.75 -3.83 0.48
C -0.48 1.19 -0.80
H 1.13 -4.23 -0.08
C 0.85 -0.54 -2.18
H -2.72 3.25 -1.12
H 1.82 -0.26 -2.58
H 2.69 -1.71 -0.82
H 1.88 -1.71 1.48
H 2.51 -3.10 -1.88
C 0.46 0.02 -0.79
H 0.21 -2.70 -2.26
H -3.24 5.49 0.04
H -1.50 6.07 1.78
C -1.49 5.18 1.17
F -1.92 -0.61 1.58
O -1.45 1.23 -1.54
N -2.44 4.91 0.25
C 1.80 -3.39 0.15
SMILES: O=C(Nc1c[nH]cn1)[C@@H]1C[C@H]2CCC[C@@H](C(F)(F)F)[C@H]21

40
C14H21N3O2
C -1.07 -1.35 -1.62
C 4.76 1.41 3.89
C 1.69 1.29 0.52
H 1.30 0.38 -2.45
C -0.50 0.16 0.41
H 0.99 1.96 -1.74
H -1.05 1.10 0.39
H -0.30 -0.05 1.46
C 0.84 0.35 -0.32
C -1.36 -0.98 -0.16
N 4.41 2.69 3.60
H -3.03 -0.47 1.09
H 1.34 -0.61 -0.37
H -1.11 -1.89 0.40
H 4.76 3.51 4.04
C 0.66 0.92 -1.75
H 2.61 -0.34 1.37
C 3.50 2.65 2.57
H -3.98 -3.16 -2.13
H -1.61 -3.41 -1.46
H -1.40 1.51 -1.61
H -3.71 -1.46 -2.50
C -0.76 0.94 -2.29
O -1.35 -0.32 -2.56
H -0.77 1.47 -3.24
C -1.92 -2.54 -2.05
H -4.76 -1.66 -0.27
H 3.05 3.52 2.13
H -1.71 -2.76 -3.09
N 2.55 0.67 1.37
H -3.49 -2.75 0.25
C -2.85 -0.71 0.04
C 3.34 1.32 2.31
H 5.46 1.16 4.67
H -3.12 0.17 -0.54
H -0.01 -1.63 -1.71
O 1.58 2.50 0.47
C -3.70 -1.89 -0.40
C -3.41 -2.27 -1.84
N 4.13 0.55 3.13
SMILES: O=C(Nc1c[nH]cn1)[C@@H]1CCO[C@@H]2CCCC[C@@H]2C1